## Reaction enthalpies from bond strengths, calculated (gas phase, 298.15 K, bond dissociation enthalpies in kJ/mol, from a machine-learned potential, ±2 kJ/mol)

O=C(CC1CC1)NC[N+](=O)[O-] + Cl → O=C(Cl)CC1CC1 + NC[N+](=O)[O-]
Broken: C-N in O=C(CC1CC1)NC[N+](=O)[O-] 406.3, Cl-H in Cl 431.1
Formed: C-Cl in O=C(Cl)CC1CC1 354.5, N-H in NC[N+](=O)[O-] 424.9
ΔH = 837.4 - 779.4 = 58.0 kJ/mol